Calculated bonds broken and formed (isolated molecules, 298.15 K, bond dissociation enthalpies in kJ/mol, ±2 kJ/mol)

c1scc2c1COCN2 + CCl -> C + ClC1Nc2cscc2CO1: ΔH -52 kJ/mol
  broken: H-C in c1scc2c1COCN2 382, C-Cl in CCl 350
  formed: H-C in C 438, C-Cl in ClC1Nc2cscc2CO1 346